Relaxed molecules, computed positions (Å). Atoms in the order of the SMILES, hydrogens last

Positions:
C1 0.143 -0.400 -2.310
C2 0.457 -1.120 -1.000
C3 0.119 -0.318 0.171
C4 -0.173 0.368 1.120
C5 -0.536 1.221 2.225
O6 -1.158 2.245 2.126
O7 -0.091 0.735 3.399
H8 -0.916 -0.159 -2.369
H9 0.403 -1.031 -3.157
H10 0.705 0.527 -2.382
H11 -0.092 -2.060 -0.942
H12 1.516 -1.376 -0.951
H13 -0.375 1.369 4.071

Bonds of each atom but hydrogen, with their lengths:
C1: C2 1.527, H8 1.088, H9 1.088, H10 1.086
C2: C1 1.527, C3 1.459, H11 1.090, H12 1.091
C3: C2 1.459, C4 1.207
C4: C3 1.207, C5 1.442
C5: C4 1.442, O6 1.202, O7 1.346
O6: C5 1.202
O7: C5 1.346, H13 0.967

Double bond: C5=O6
Triple bond: C3#C4

SMILES: CCC#CC(=O)O

Positions:
C1 2.930 1.876 0.804
C2 1.681 1.990 0.348
C3 1.373 2.416 -1.056
C4 0.486 1.699 1.184
C5 0.520 0.749 2.336
C6 -0.216 0.351 1.075
C7 0.355 -0.703 0.220
C8 -0.334 -1.588 -0.510
C9 -1.799 -1.698 -0.618
C10 -2.414 -3.070 -0.758
C11 -2.392 -2.143 -1.934
H12 3.776 2.091 0.165
H13 3.136 1.572 1.820
H14 2.280 2.645 -1.611
H15 0.732 3.299 -1.059
H16 0.831 1.624 -1.576
H17 -0.197 2.535 1.276
H18 -0.065 0.979 3.213
H19 1.448 0.230 2.527
H20 -1.294 0.394 1.126
H21 1.438 -0.748 0.188
H22 0.228 -2.314 -1.090
H23 -2.382 -0.978 -0.063
H24 -1.736 -3.911 -0.766
H25 -3.358 -3.249 -0.267
H26 -1.700 -2.358 -2.734
H27 -3.322 -1.690 -2.243

Bonds of each atom but hydrogen, with their lengths:
C1: C2 1.335, H12 1.082, H13 1.080
C2: C1 1.335, C3 1.499, C4 1.487
C3: C2 1.499, H14 1.088, H15 1.091, H16 1.092
C4: C2 1.487, C5 1.494, C6 1.524, H17 1.083
C5: C4 1.494, C6 1.513, H18 1.079, H19 1.080
C6: C4 1.524, C5 1.513, C7 1.472, H20 1.080
C7: C6 1.472, C8 1.338, H21 1.084
C8: C7 1.338, C9 1.473, H22 1.086
C9: C8 1.473, C10 1.510, C11 1.510, H23 1.080
C10: C9 1.510, C11 1.498, H24 1.080, H25 1.079
C11: C9 1.510, C10 1.498, H26 1.079, H27 1.080

Double bonds: C1=C2, C7=C8

SMILES: C=C(C)[C@@H]1C[C@@H]1/C=C\C1CC1